**Calculated conformers (gas phase, atoms numbered as in the SMILES, hydrogens last, ±0.1 kcal/mol)**

C(=C/[C@H]1CC[C@H]2CCC[C@@H]21)/Oc1conn1

| conformer | shape | relative energy (kcal/mol) |
| --- | --- | --- |
| 1 | C1-C2-C3-C4 124°; C2-C1-O11-C12 -177°; C1-O11-C12-C13 -165° | 0.00 |
| 2 | C1-C2-C3-C4 120°; C2-C1-O11-C12 -177°; C1-O11-C12-C13 -167° | 0.03 |
| 3 | C1-C2-C3-C4 124°; C2-C1-O11-C12 177°; C1-O11-C12-C13 180° | 0.04 |
| 4 | C1-C2-C3-C4 128°; C2-C1-O11-C12 -145°; C1-O11-C12-C13 17° | 0.37 |
| 5 | C1-C2-C3-C4 130°; C2-C1-O11-C12 134°; C1-O11-C12-C13 -17° | 0.44 |

C(=C/[C@H]1CC[C@@H]2CCC[C@H]21)/Oc1conn1

| conformer | shape | relative energy (kcal/mol) |
| --- | --- | --- |
| 1 | C1-C2-C3-C4 131°; C2-C1-O11-C12 -170°; C1-O11-C12-C13 -159° | 0.00 |
| 2 | C1-C2-C3-C4 157°; C2-C1-O11-C12 -178°; C1-O11-C12-C13 -163° | 0.04 |
| 3 | C1-C2-C3-C4 128°; C2-C1-O11-C12 -174°; C1-O11-C12-C13 -174° | 0.06 |
| 4 | C1-C2-C3-C4 120°; C2-C1-O11-C12 144°; C1-O11-C12-C13 -17° | 0.47 |

C(=C/[C@H]1CC[C@@H]2CCC[C@@H]21)/Oc1conn1

| conformer | shape | relative energy (kcal/mol) |
| --- | --- | --- |
| 1 | C1-C2-C3-C4 122°; C2-C1-O11-C12 -179°; C1-O11-C12-C13 176° | 0.00 |
| 2 | C1-C2-C3-C4 131°; C2-C1-O11-C12 -146°; C1-O11-C12-C13 17° | 0.28 |
| 3 | C1-C2-C3-C4 120°; C2-C1-O11-C12 143°; C1-O11-C12-C13 -17° | 0.32 |
| 4 | C1-C2-C3-C4 143°; C2-C1-O11-C12 -179°; C1-O11-C12-C13 176° | 1.67 |
| 5 | C1-C2-C3-C4 133°; C2-C1-O11-C12 -145°; C1-O11-C12-C13 17° | 1.86 |